Conformers (calculated, gas phase, atoms numbered as in the SMILES, hydrogens last, from a machine-learned potential, ±0.4 kJ/mol)

OCCCNc1ccc2cc([C@@H](O)[C@@H]3C[C@H]4CCN[C@H]43)ccc2n1:

{"conformer": "1", "shape": "H25-O1-C2-C3 -10°; O1-C2-C3-C4 66°; C2-C3-C4-N5 -135°; C3-C4-N5-C6 75°; C4-N5-C6-C7 176°; hydrogen bond O1-H···N24 1.93 Å", "relative_energy_kj_per_mol": 0.00}
{"conformer": "2", "shape": "H25-O1-C2-C3 -56°; O1-C2-C3-C4 68°; C2-C3-C4-N5 -66°; C3-C4-N5-C6 178°; C4-N5-C6-C7 167°", "relative_energy_kj_per_mol": 5.87}
{"conformer": "3", "shape": "H25-O1-C2-C3 -179°; O1-C2-C3-C4 68°; C2-C3-C4-N5 -69°; C3-C4-N5-C6 -175°; C4-N5-C6-C7 -171°; hydrogen bond N5-H···O1 2.07 Å", "relative_energy_kj_per_mol": 8.18}
{"conformer": "4", "shape": "H25-O1-C2-C3 -72°; O1-C2-C3-C4 -69°; C2-C3-C4-N5 64°; C3-C4-N5-C6 177°; C4-N5-C6-C7 170°; hydrogen bond N5-H···O1 2.09 Å", "relative_energy_kj_per_mol": 14.04}
{"conformer": "5", "shape": "H25-O1-C2-C3 178°; O1-C2-C3-C4 61°; C2-C3-C4-N5 178°; C3-C4-N5-C6 -177°; C4-N5-C6-C7 -20°", "relative_energy_kj_per_mol": 15.22}

CC#CCC(=O)NCc1ccccc1:

{"conformer": "1", "shape": "C3-C4-C5-O6 -176°; C4-C5-N7-C8 -176°; C5-N7-C8-C9 95°; N7-C8-C9-C10 112°", "relative_energy_kj_per_mol": 0.00}
{"conformer": "2", "shape": "C3-C4-C5-O6 176°; C4-C5-N7-C8 177°; C5-N7-C8-C9 -99°; N7-C8-C9-C10 62°", "relative_energy_kj_per_mol": 0.08}
{"conformer": "3", "shape": "C3-C4-C5-O6 -176°; C4-C5-N7-C8 -176°; C5-N7-C8-C9 91°; N7-C8-C9-C10 100°", "relative_energy_kj_per_mol": 0.23}
{"conformer": "4", "shape": "C3-C4-C5-O6 -171°; C4-C5-N7-C8 -178°; C5-N7-C8-C9 113°; N7-C8-C9-C10 -51°", "relative_energy_kj_per_mol": 1.06}
{"conformer": "5", "shape": "C3-C4-C5-O6 -179°; C4-C5-N7-C8 -180°; C5-N7-C8-C9 174°; N7-C8-C9-C10 -84°", "relative_energy_kj_per_mol": 2.68}